# Proton affinities, computed (gas phase, 298.15 K, ±0.5 kcal/mol)

## FC(F)C1(Oc2ccccc2)CC1

| ion formed | atom | proton affinity (kcal/mol) |
| --- | --- | --- |
| FC(F)C1([OH+]c2ccccc2)CC1 | O | 187.1 |

## FC(F)C12CCC1SC2

| ion formed | atom | proton affinity (kcal/mol) |
| --- | --- | --- |
| FC(F)C12CCC1[SH+]C2 | S | 196.4 |